**Bond lengths and angles, calculated (isolated molecules, atoms numbered as in the SMILES, hydrogens last)**

**Oc1[nH]nnc1NC[C@@H]1Cc2c(ccc3nccnc23)N1**

bond: length (Å)
O1-C2: 1.333
C2:N3: 1.346
N3:N4: 1.351
N4:N5: 1.301
N5:C6: 1.360
C6-N7: 1.409
N7-C8: 1.465
C8-C9: 1.516
C9-C10: 1.543
C10-C11: 1.501
C11:C12: 1.370
C12:C13: 1.411
C13:C14: 1.371
C14:C15: 1.418
C15:N16: 1.360
N16:C17: 1.312
C17:C18: 1.416
C18:N19: 1.312
N19:C20: 1.362
C12-N21: 1.418
C6:C2: 1.378
N21-C9: 1.492
C20:C11: 1.408
C20:C15: 1.420

angle: value (degrees)
O1-C2-N3: 121.0
O1-C2-C6: 135.1
N3-C2-C6: 103.9
C2-N3-N4: 111.6
N3-N4-N5: 106.5
N4-N5-C6: 109.7
N5-C6-N7: 123.6
N5-C6-C2: 108.2
N7-C6-C2: 128.1
C6-N7-C8: 115.1
N7-C8-C9: 110.0
C8-C9-C10: 114.5
C8-C9-N21: 110.4
C10-C9-N21: 107.0

**C=C(C)NC(=S)NF**

bond: length (Å)
C1=C2: 1.335
C2-C3: 1.499
C2-N4: 1.411
N4-C5: 1.339
C5=S6: 1.643
C5-N7: 1.411
N7-F8: 1.430

angle: value (degrees)
C1-C2-C3: 123.3
C1-C2-N4: 125.7
C3-C2-N4: 111.0
C2-N4-C5: 131.0
N4-C5-S6: 131.3
N4-C5-N7: 113.2
S6-C5-N7: 115.4
C5-N7-F8: 111.6